Computed conformers (isolated molecules, atoms numbered as in the SMILES, hydrogens last, machine-learned potential, ±0.4 kJ/mol)

**CC(C)CC(=O)CC=[N+]=[N-]**

conformer: shape | energy above the lowest (kJ/mol)
1: C1-C2-C4-C5 -66°; C2-C4-C5-O6 -21°; C4-C5-C7-C8 172°; C5-C7-C8-N9 -172° | 0.0
2: C1-C2-C4-C5 -169°; C2-C4-C5-O6 18°; C4-C5-C7-C8 -170°; C5-C7-C8-N9 162° | 0.0
3: C1-C2-C4-C5 -69°; C2-C4-C5-O6 -9°; C4-C5-C7-C8 61°; C5-C7-C8-N9 -95° | 1.1
4: C1-C2-C4-C5 58°; C2-C4-C5-O6 -118°; C4-C5-C7-C8 54°; C5-C7-C8-N9 -96° | 1.4
5: C1-C2-C4-C5 175°; C2-C4-C5-O6 -60°; C4-C5-C7-C8 -179°; C5-C7-C8-N9 105° | 3.3

**C/N=C(\CC(C)=O)Cc1ccc(OC)cc1**

1: N2-C3-C4-C5 88°; C3-C4-C5-C6 134°; N2-C3-C8-C9 -130°; C3-C8-C9-C10 61°; C11-C12-O13-C14 179° | 0.0
2: N2-C3-C4-C5 59°; C3-C4-C5-C6 49°; N2-C3-C8-C9 -110°; C3-C8-C9-C10 -102°; C11-C12-O13-C14 -1° | 1.0
3: N2-C3-C4-C5 -113°; C3-C4-C5-C6 60°; N2-C3-C8-C9 93°; C3-C8-C9-C10 -71°; C11-C12-O13-C14 180° | 3.9
4: N2-C3-C4-C5 -144°; C3-C4-C5-C6 -147°; N2-C3-C8-C9 -130°; C3-C8-C9-C10 -116°; C11-C12-O13-C14 0° | 4.6
5: N2-C3-C4-C5 -111°; C3-C4-C5-C6 80°; N2-C3-C8-C9 -111°; C3-C8-C9-C10 -103°; C11-C12-O13-C14 179° | 4.8

**C#CC[C@H](OC(C)=O)c1ccc(Cl)cc1**

1: C2-C3-C4-O5 -176°; C3-C4-O5-C6 159°; C4-O5-C6-C7 176°; C3-C4-C9-C10 -116° | 0.0
2: C2-C3-C4-O5 -63°; C3-C4-O5-C6 157°; C4-O5-C6-C7 178°; C3-C4-C9-C10 64° | 0.3
3: C2-C3-C4-O5 -179°; C3-C4-O5-C6 83°; C4-O5-C6-C7 178°; C3-C4-C9-C10 -104° | 0.7
4: C2-C3-C4-O5 58°; C3-C4-O5-C6 78°; C4-O5-C6-C7 -179°; C3-C4-C9-C10 -88° | 0.8
5: C2-C3-C4-O5 62°; C3-C4-O5-C6 157°; C4-O5-C6-C7 176°; C3-C4-C9-C10 -95° | 2.8

**CC(=O)N[C@H]1S[C@H](Br)C[C@]1(C=O)S(=O)(=O)[C@@]12CCC[C@H]1CNC2**

1: C1-C2-N4-C5 7°; C2-N4-C5-S6 97°; C9-C10-C11-O12 120°; C9-C10-S13-O14 56°; C10-S13-C16-C17 115°; hydrogen bond N4-H···O12 2.24 Å | 0.0
2: C1-C2-N4-C5 -179°; C2-N4-C5-S6 120°; C9-C10-C11-O12 9°; C9-C10-S13-O14 -64°; C10-S13-C16-C17 50° | 0.4
3: C1-C2-N4-C5 171°; C2-N4-C5-S6 -62°; C9-C10-C11-O12 -173°; C9-C10-S13-O14 -76°; C10-S13-C16-C17 51° | 1.1
4: C1-C2-N4-C5 -175°; C2-N4-C5-S6 -62°; C9-C10-C11-O12 -173°; C9-C10-S13-O14 -46°; C10-S13-C16-C17 -179° | 3.6
5: C1-C2-N4-C5 -168°; C2-N4-C5-S6 103°; C9-C10-C11-O12 12°; C9-C10-S13-O14 -90°; C10-S13-C16-C17 60° | 3.8

**CC(=O)N[C@H]1S[C@H](Br)C[C@]1(C=O)S(=O)(=O)[C@@]12CCC[C@@H]1CNC2**

1: C1-C2-N4-C5 -169°; C2-N4-C5-S6 88°; C9-C10-C11-O12 115°; C9-C10-S13-O14 74°; C10-S13-C16-C17 78°; hydrogen bond N4-H···O12 2.09 Å | 0.0
2: C1-C2-N4-C5 179°; C2-N4-C5-S6 124°; C9-C10-C11-O12 0°; C9-C10-S13-O14 174°; C10-S13-C16-C17 54° | 3.2
3: C1-C2-N4-C5 -178°; C2-N4-C5-S6 121°; C9-C10-C11-O12 11°; C9-C10-S13-O14 -164°; C10-S13-C16-C17 71° | 10.8
4: C1-C2-N4-C5 -170°; C2-N4-C5-S6 95°; C9-C10-C11-O12 111°; C9-C10-S13-O14 68°; C10-S13-C16-C17 -160°; hydrogen bond N4-H···O12 2.13 Å | 11.4
5: C1-C2-N4-C5 2°; C2-N4-C5-S6 125°; C9-C10-C11-O12 -1°; C9-C10-S13-O14 177°; C10-S13-C16-C17 -69° | 11.9

**CC(=O)N[C@H]1S[C@H](Br)C[C@@]1(C=O)S(=O)(=O)[C@@]12CCC[C@H]1CNC2**

1: C1-C2-N4-C5 -179°; C2-N4-C5-S6 105°; C9-C10-C11-O12 -144°; C9-C10-S13-O14 -55°; C10-S13-C16-C17 90°; hydrogen bond N4-H···O15 2.16 Å | 0.0
2: C1-C2-N4-C5 -177°; C2-N4-C5-S6 120°; C9-C10-C11-O12 23°; C9-C10-S13-O14 144°; C10-S13-C16-C17 62°; hydrogen bond N4-H···O14 2.02 Å | 13.0
3: C1-C2-N4-C5 -176°; C2-N4-C5-S6 72°; C9-C10-C11-O12 -121°; C9-C10-S13-O14 58°; C10-S13-C16-C17 180°; hydrogen bond N4-H···O14 2.07 Å | 14.5
4: C1-C2-N4-C5 -173°; C2-N4-C5-S6 91°; C9-C10-C11-O12 -135°; C9-C10-S13-O14 -33°; C10-S13-C16-C17 87°; hydrogen bond N4-H···O15 2.25 Å | 16.3
5: C1-C2-N4-C5 174°; C2-N4-C5-S6 107°; C9-C10-C11-O12 -139°; C9-C10-S13-O14 158°; C10-S13-C16-C17 57° | 17.6